**Molecules in contact, calculated (isolated molecules, best geometry found, against the relaxed molecules far apart, from a machine-learned potential, ±0.4 kJ/mol)**

pair: interaction energy (kJ/mol)
Brc1cncs1 with CCO: -25.3
[Br-] with C1=CCC=C1: -27.3
COC(C)=S with CC(N)=O: -27.4